Conformers of CC(C)CS(=O)(=O)[C@@H]1C[C@@H]2CCN[C@@H]2N[C@@]1(CBr)NN, calculated (gas phase, atoms numbered as in the SMILES, hydrogens last, from a machine-learned potential, ±0.4 kJ/mol)

{"conformer": "1", "shape": "C1-C2-C4-S5 -51°; C2-C4-S5-O6 -54°; C4-S5-C8-C9 -167°; N15-C16-C17-Br18 53°; N15-C16-N19-N20 57°; S5 on C8 equatorial; C11 on C10 equatorial; N13 on C14 axial; C17 on C16 axial; N19 on C16 equatorial", "relative_energy_kj_per_mol": 0.00}
{"conformer": "2", "shape": "C1-C2-C4-S5 66°; C2-C4-S5-O6 47°; C4-S5-C8-C9 -72°; N15-C16-C17-Br18 55°; N15-C16-N19-N20 75°", "relative_energy_kj_per_mol": 8.61}
{"conformer": "3", "shape": "C1-C2-C4-S5 -172°; C2-C4-S5-O6 173°; C4-S5-C8-C9 -91°; N15-C16-C17-Br18 50°; N15-C16-N19-N20 64°; S5 on C8 equatorial; C11 on C10 equatorial; N13 on C14 axial; C17 on C16 axial; N19 on C16 equatorial; hydrogen bond N19-H···O6 2.20 Å", "relative_energy_kj_per_mol": 11.08}
{"conformer": "4", "shape": "C1-C2-C4-S5 78°; C2-C4-S5-O6 -14°; C4-S5-C8-C9 -64°; N15-C16-C17-Br18 -52°; N15-C16-N19-N20 -61°; hydrogen bond N19-H···O7 2.17 Å", "relative_energy_kj_per_mol": 19.50}
{"conformer": "5", "shape": "C1-C2-C4-S5 66°; C2-C4-S5-O6 48°; C4-S5-C8-C9 47°; N15-C16-C17-Br18 57°; N15-C16-N19-N20 -47°", "relative_energy_kj_per_mol": 21.58}